Relaxed molecules, calculated positions (Å). Atoms in the order of the SMILES, hydrogens last

CCCc1cccc(S(C)(=O)=O)c1:

Positions:
C1 0.347 2.133 3.681
C2 0.360 0.984 2.684
C3 0.718 1.454 1.274
C4 0.732 0.322 0.286
C5 1.896 -0.411 0.053
C6 1.907 -1.498 -0.814
C7 0.744 -1.875 -1.474
C8 -0.415 -1.142 -1.246
S9 -1.898 -1.590 -2.092
C10 -1.830 -0.623 -3.571
O11 -3.012 -1.122 -1.320
O12 -1.796 -2.968 -2.471
C13 -0.434 -0.058 -0.376
H14 0.111 1.785 4.685
H15 1.321 2.625 3.717
H16 -0.393 2.882 3.403
H17 -0.617 0.497 2.659
H18 1.077 0.222 2.997
H19 -0.003 2.211 0.955
H20 1.698 1.934 1.294
H21 2.809 -0.125 0.563
H22 2.820 -2.055 -0.972
H23 0.719 -2.726 -2.139
H24 -1.821 0.430 -3.305
H25 -2.731 -0.870 -4.129
H26 -0.943 -0.897 -4.134
H27 -1.362 0.473 -0.207

Bonds of each atom but hydrogen, with their lengths:
C1: C2 1.521, H14 1.088, H15 1.092, H16 1.089
C2: C1 1.521, C3 1.529, H17 1.092, H18 1.092
C3: C2 1.529, C4 1.503, H19 1.093, H20 1.091
C4: C3 1.503, C5 1.395, C13 1.394
C5: C4 1.395, C6 1.390, H21 1.084
C6: C5 1.390, C7 1.389, H22 1.081
C7: C6 1.389, C8 1.390, H23 1.080
C8: C7 1.390, S9 1.765, C13 1.390
S9: C8 1.765, C10 1.768, O11 1.434, O12 1.433
C10: S9 1.768, H24 1.086, H25 1.088, H26 1.086
O11: S9 1.434
O12: S9 1.433
C13: C4 1.394, C8 1.390, H27 1.082

C[C@@H]1NC(=O)[C@@H]1Cl:

Positions:
C1 -0.975 -0.088 -1.276
C2 0.074 0.507 -0.369
N3 1.266 -0.326 -0.167
C4 1.098 -0.526 1.174
O5 1.698 -1.152 2.001
C6 -0.142 0.395 1.169
Cl7 -1.637 -0.329 1.743
H8 -1.221 -1.101 -0.968
H9 -1.883 0.512 -1.249
H10 -0.610 -0.111 -2.302
H11 0.323 1.525 -0.670
H12 1.993 -0.629 -0.792
H13 0.016 1.323 1.709

Bonds of each atom but hydrogen, with their lengths:
C1: C2 1.509, H8 1.087, H9 1.089, H10 1.089
C2: C1 1.509, N3 1.468, C6 1.557, H11 1.090
N3: C2 1.468, C4 1.366, H12 1.005
C4: N3 1.366, O5 1.198, C6 1.545
O5: C4 1.198
C6: C2 1.557, C4 1.545, Cl7 1.757, H13 1.085
Cl7: C6 1.757